# Calculated electron affinities of radicals (isolated molecules, 298.15 K, machine-learned potential, ±0.6 kcal/mol)

radical: anion; electron affinity (kcal/mol)
COC(=O)C12CCSC1N(P(C)C)C[N]C2: COC(=O)C12CCSC1N(P(C)C)C[N-]C2; 35.5
CC(C)CC(=O)[CH]C=[N+]=[N-]: CC(C)CC(=O)[CH-]C=[N+]=[N-]; 38.0
COC(=O)c1cccc(NC(=O)[CH]F)c1: COC(=O)c1cccc(NC(=O)[CH-]F)c1; 45.1
CC(C)[CH]C(=O)CC=[N+]=[N-]: CC(C)[CH-]C(=O)CC=[N+]=[N-]; 49.4
C#CCC(OC([CH2])=O)c1ccc(Cl)cc1: C#CCC(OC([CH2-])=O)c1ccc(Cl)cc1; 50.7
CSC([CH]C=O)CCCl: CSC([CH-]C=O)CCCl; 53.3
CS(=O)(=O)[CH]NC(=O)c1cccc([N+](=O)[O-])c1: CS(=O)(=O)[CH-]NC(=O)c1cccc([N+](=O)[O-])c1; 55.1
CN(COC(=O)OCC=N[O])c1nc(B(O)O)nc(C(=O)F)n1: CN(COC(=O)OCC=N[O-])c1nc(B(O)O)nc(C(=O)F)n1; 63.7
[CH2]S(=O)(=O)CNC(=O)c1cccc([N+](=O)[O-])c1: [CH2-]S(=O)(=O)CNC(=O)c1cccc([N+](=O)[O-])c1; 65.1
COC(=O)c1cccc([N]C(=O)CF)c1: COC(=O)c1cccc([N-]C(=O)CF)c1; 75.4
[C]#CCC(OC(C)=O)c1ccc(Cl)cc1: [C-]#CCC(OC(C)=O)c1ccc(Cl)cc1; 76.6
FC1=Nc2ccc(Cl)cc2[N]1: Fc1nc2ccc(Cl)cc2[n-]1; 82.8
CN(COC(=O)OCC=NO)c1nc(B([O])O)nc(C(=O)F)n1: CN(COC(=O)OCC=NO)c1nc(B([O-])O)nc(C(=O)F)n1; 84.8
CS(=O)(=O)C[N]C(=O)c1cccc([N+](=O)[O-])c1: CS(=O)(=O)C[N-]C(=O)c1cccc([N+](=O)[O-])c1; 94.2